Computed bond lengths and angles (isolated molecules, atoms numbered as in the SMILES, hydrogens last)

**O=C(Cc1ccco1)[C@@H](O)CO**

bond     length (Å)
O1=C2    1.211
C2-C3    1.514
C3-C4    1.485
C4:C5    1.357
C5:C6    1.433
C6:C7    1.353
C7:O8    1.361
C2-C9    1.522
C9-O10   1.406
C9-C11   1.519
C11-O12  1.413
O8:C4    1.364

angle       value (degrees)
O1-C2-C3    121.7
O1-C2-C9    119.3
C3-C2-C9    118.9
C2-C3-C4    113.4
C3-C4-C5    134.0
C3-C4-O8    115.9
C5-C4-O8    110.1
C4-C5-C6    106.4
C5-C6-C7    106.0
C6-C7-O8    110.6
C7-O8-C4    106.9
C2-C9-O10   109.2
C2-C9-C11   111.2
O10-C9-C11  108.4

**OCC[C@@H]1CCC[C@@H](/N=C\c2nncs2)C1**

bond     length (Å)
O1-C2    1.424
C2-C3    1.520
C3-C4    1.531
C4-C5    1.532
C5-C6    1.525
C6-C7    1.524
C7-C8    1.523
C8-N9    1.456
N9=C10   1.271
C10-C11  1.478
C11:N12  1.307
N12:N13  1.363
N13:C14  1.302
C14:S15  1.709
C8-C16   1.531
C16-C4   1.533
S15:C11  1.731

angle        value (degrees)
O1-C2-C3     112.8
C2-C3-C4     114.4
C3-C4-C5     111.7
C3-C4-C16    113.2
C5-C4-C16    109.8
C4-C5-C6     112.4
C5-C6-C7     110.7
C6-C7-C8     110.6
C7-C8-N9     108.6
C7-C8-C16    110.5
N9-C8-C16    108.3
C8-N9-C10    121.9
N9-C10-C11   129.5
C10-C11-N12  127.1

**COC(=O)[C@@H](C(C)(C)c1cc2scnc2cn1)S(C)(=O)=O**

bond     length (Å)
C1-O2    1.434
O2-C3    1.330
C3=O4    1.206
C3-C5    1.520
C5-C6    1.556
C6-C7    1.539
C6-C8    1.528
C6-C9    1.526
C9:C10   1.387
C10:C11  1.393
C11:S12  1.725
S12:C13  1.745
C13:N14  1.291
N14:C15  1.384
C15:C16  1.396
C16:N17  1.323
C5-S18   1.815
S18-C19  1.765
S18=O20  1.435
S18=O21  1.435
N17:C9   1.351
C15:C11  1.400

angle      value (degrees)
C1-O2-C3   114.4
O2-C3-O4   124.1
O2-C3-C5   113.0
O4-C3-C5   122.9
C3-C5-C6   116.9
C3-C5-S18  105.6
C6-C5-S18  114.3
C5-C6-C7   108.8
C5-C6-C8   113.3
C5-C6-C9   106.7
C7-C6-C8   109.1
C7-C6-C9   106.2
C8-C6-C9   112.4
C6-C9-C10  122.6

**Br[C@@H]1CCC[C@@H](c2ccccc2)N1**

bond     length (Å)
Br1-C2   2.068
C2-C3    1.514
C3-C4    1.523
C4-C5    1.524
C5-C6    1.527
C6-C7    1.505
C7:C8    1.396
C8:C9    1.390
C9:C10   1.392
C10:C11  1.390
C11:C12  1.391
C6-N13   1.464
N13-C2   1.398
C12:C7   1.393

angle       value (degrees)
Br1-C2-C3   107.2
Br1-C2-N13  112.4
C3-C2-N13   112.7
C2-C3-C4    111.6
C3-C4-C5    110.3
C4-C5-C6    110.6
C5-C6-C7    112.1
C5-C6-N13   108.6
C7-C6-N13   110.0
C6-C7-C8    120.9
C6-C7-C12   120.0
C8-C7-C12   119.0
C7-C8-C9    120.4
C8-C9-C10   120.2

**CC(=O)/C=C/[C@@H]1C[C@@H]1Oc1ccccc1**

bond     length (Å)
C1-C2    1.510
C2=O3    1.218
C2-C4    1.476
C4=C5    1.339
C5-C6    1.466
C6-C7    1.522
C7-C8    1.479
C8-O9    1.394
O9-C10   1.371
C10:C11  1.394
C11:C12  1.386
C12:C13  1.394
C13:C14  1.387
C14:C15  1.394
C8-C6    1.515
C15:C10  1.390

angle       value (degrees)
C1-C2-O3    121.1
C1-C2-C4    119.0
O3-C2-C4    119.8
C2-C4-C5    123.8
C4-C5-C6    124.1
C5-C6-C7    119.4
C5-C6-C8    118.5
C7-C6-C8    58.3
C6-C7-C8    60.6
C7-C8-O9    114.8
C7-C8-C6    61.1
O9-C8-C6    118.4
C8-O9-C10   116.9
O9-C10-C11  115.4

**CC(=O)/C=C\[C@@H]1C[C@@H]1Oc1ccccc1**

bond     length (Å)
C1-C2    1.508
C2=O3    1.219
C2-C4    1.479
C4=C5    1.343
C5-C6    1.466
C6-C7    1.520
C7-C8    1.478
C8-O9    1.394
O9-C10   1.371
C10:C11  1.391
C11:C12  1.394
C12:C13  1.387
C13:C14  1.394
C14:C15  1.386
C8-C6    1.518
C15:C10  1.394

angle       value (degrees)
C1-C2-O3    121.3
C1-C2-C4    115.4
O3-C2-C4    123.3
C2-C4-C5    125.8
C4-C5-C6    127.0
C5-C6-C7    118.1
C5-C6-C8    117.7
C7-C6-C8    58.2
C6-C7-C8    60.8
C7-C8-O9    115.8
C7-C8-C6    61.0
O9-C8-C6    118.9
C8-O9-C10   116.2
O9-C10-C11  123.9